Calculated positions (Å) and forces (kcal/mol/Å, ±0.2), a distorted molecule. Atoms in the order of the SMILES, hydrogens last

## COCOC(=N)CC=O

Energy above the relaxed shape: 26.8 kcal/mol

atom  x (Å)   y (Å)   z (Å)   Fx (kcal/mol/Å)  Fy (kcal/mol/Å)  Fz (kcal/mol/Å)
C1    -0.035  -2.093  2.399   -23.1            86.8             -83.5
O2    0.867   -0.971  2.386   4.0              -18.7            18.8
C3    1.167   -0.589  1.110   110.2            32.5             25.6
O4    0.172   0.115   0.602   -101.1           50.8             -39.0
C5    0.263   0.630   -0.643  6.6              -24.7            -32.8
N6    1.276   0.366   -1.385  -7.1             -1.6             55.5
C7    -1.047  1.280   -1.064  -23.8            27.8             -13.8
C8    -1.166  1.951   -2.539  19.5             -30.6            58.9
O9    -0.288  1.875   -3.350  -4.6             6.2              -10.0
H10   0.339   -2.912  1.852   8.6              -18.0            -28.0
H11   -0.153  -2.413  3.326   -12.1            -22.2            99.7
H12   -0.999  -1.636  2.006   19.0             -31.4            7.0
H13   2.056   0.205   1.128   -25.2            -51.4            6.4
H14   1.391   -1.430  0.497   11.2             -16.9            -14.9
H15   1.228   0.861   -2.232  -7.9             12.7             -33.3
H16   -1.913  0.578   -0.961  19.3             4.8              -4.1
H17   -1.326  2.075   -0.340  6.2              -5.7             -8.5
H18   -2.115  2.487   -2.691  0.1              -0.3             -4.0